# Calculated enthalpies of homolysis (isolated molecules, 298.15 K, ±0.5 kcal/mol)

## CSc1cocc1Cc1ccccc1

bond: radicals formed; enthalpy of homolysis (kcal/mol)
- C-H: CSc1[c]occ1Cc1ccccc1 + hydrogen atom, [H]; 120.2
- C-H: CSc1co[c]c1Cc1ccccc1 + hydrogen atom, [H]; 119.3
- C-H: CSc1cocc1Cc1[c]cccc1 + hydrogen atom, [H]; 113.0
- C-H: CSc1cocc1Cc1cc[c]cc1 + hydrogen atom, [H]; 112.9
- C-H: CSc1cocc1Cc1c[c]ccc1 + hydrogen atom, [H]; 112.6
- C-C: CSc1[c]coc1 + benzyl radical, [CH2]c1ccccc1; 100.9
- C-H: [CH2]Sc1cocc1Cc1ccccc1 + hydrogen atom, [H]; 95.7
- C-S: C[S] + [c]1cocc1Cc1ccccc1; 94.7
- C-C: [CH2]c1cocc1SC + phenyl radical, [c]1ccccc1; 92.9
- C-H: CSc1cocc1[CH]c1ccccc1 + hydrogen atom, [H]; 83.6
- C-S: methyl radical, [CH3] + [S]c1cocc1Cc1ccccc1; 65.2

## CSc1cocc1F

- C-F: CSc1[c]coc1 + fluorine atom, [F]; 126.6
- C-H: CSc1co[c]c1F + hydrogen atom, [H]; 121.7
- C-H: CSc1[c]occ1F + hydrogen atom, [H]; 119.7
- C-H: [CH2]Sc1cocc1F + hydrogen atom, [H]; 94.6
- C-S: C[S] + Fc1[c]coc1; 92.9
- C-S: methyl radical, [CH3] + Fc1cocc1[S]; 65.0

## CSc1cocc1N

- C-H: CSc1co[c]c1N + hydrogen atom, [H]; 120.2
- C-H: CSc1[c]occ1N + hydrogen atom, [H]; 120.0
- C-N: CSc1[c]coc1 + amino radical, [NH2]; 110.1
- C-H: [CH2]Sc1cocc1N + hydrogen atom, [H]; 95.3
- C-S: C[S] + Nc1[c]coc1; 95.3
- N-H: CSc1cocc1[NH] + hydrogen atom, [H]; 88.2
- C-S: methyl radical, [CH3] + Nc1cocc1[S]; 63.7

## CSc1cocc1O

- C-H: CSc1co[c]c1O + hydrogen atom, [H]; 120.2
- C-H: CSc1[c]occ1O + hydrogen atom, [H]; 117.3
- C-O: CSc1[c]coc1 + hydroxyl radical, [OH]; 113.9
- C-S: C[S] + Oc1[c]coc1; 93.3
- C-H: [CH2]Sc1cocc1O + hydrogen atom, [H]; 92.6
- O-H: CSc1cocc1[O] + hydrogen atom, [H]; 80.1
- C-S: methyl radical, [CH3] + Oc1cocc1[S]; 60.6

## CSc1cocc1S

- C-H: CSc1[c]occ1S + hydrogen atom, [H]; 120.3
- C-H: CSc1co[c]c1S + hydrogen atom, [H]; 120.3
- C-S: CSc1[c]coc1 + sulfanyl radical, [SH]; 96.1
- C-H: [CH2]Sc1cocc1S + hydrogen atom, [H]; 95.7
- C-S: C[S] + Sc1[c]coc1; 94.9
- S-H: CSc1cocc1[S] + hydrogen atom, [H]; 78.9
- C-S: methyl radical, [CH3] + [S]c1cocc1S; 64.6

## CSc1cocc1SC

- C-H: CSc1[c]occ1SC + hydrogen atom, [H]; 119.9
- C-H: [CH2]Sc1cocc1SC + hydrogen atom, [H]; 95.6
- C-S: C[S] + CSc1[c]coc1; 94.8
- C-S: methyl radical, [CH3] + CSc1cocc1[S]; 65.9

## CSc1cocc1[N+](=O)[O-]

- C-H: CSc1[c]occ1[N+](=O)[O-] + hydrogen atom, [H]; 121.7
- C-H: CSc1co[c]c1[N+](=O)[O-] + hydrogen atom, [H]; 121.5
- C-H: [CH2]Sc1cocc1[N+](=O)[O-] + hydrogen atom, [H]; 96.6
- C-S: C[S] + O=[N+]([O-])c1[c]coc1; 93.7
- C-N: CSc1[c]coc1 + O=[N+][O-]; 76.5
- C-S: methyl radical, [CH3] + O=[N+]([O-])c1cocc1[S]; 68.8

## Cc1ccoc1

- C-H: Cc1[c]occ1 + hydrogen atom, [H]; 119.9
- C-H: Cc1[c]coc1 + hydrogen atom, [H]; 119.7
- C-H: Cc1c[c]oc1 + hydrogen atom, [H]; 119.4
- C-C: methyl radical, [CH3] + [c]1ccoc1; 110.4
- C-H: [CH2]c1ccoc1 + hydrogen atom, [H]; 90.7